Calculated bond strengths (isolated molecules, 298.15 K, some bonds left out, ±2 kJ/mol)

Clc1ccc(C2=CC2c2ccccc2)cc1:

bond: radicals formed | bond dissociation enthalpy (kJ/mol)
C-H: Clc1ccc(C2=C[C]2c2ccccc2)cc1 + hydrogen atom, [H] | 379
C-Cl: chlorine atom, [Cl] + [c]1ccc(C2=CC2c2ccccc2)cc1 | 406
C-C: Clc1ccc(C2=C[CH]2)cc1 + phenyl radical, [c]1ccccc1 | 439
C-H: Clc1ccc(C2=[C]C2c2ccccc2)cc1 + hydrogen atom, [H] | 445
C-H: Clc1ccc(C2=CC2c2c[c]ccc2)cc1 + hydrogen atom, [H] | 470
C-H: Clc1ccc(C2=CC2c2[c]cccc2)cc1 + hydrogen atom, [H] | 472
C-H: Clc1ccc(C2=CC2c2cc[c]cc2)cc1 + hydrogen atom, [H] | 473
C-H: Clc1c[c]c(C2=CC2c2ccccc2)cc1 + hydrogen atom, [H] | 476
C-H: Clc1[c]cc(C2=CC2c2ccccc2)cc1 + hydrogen atom, [H] | 479
C-C: Clc1cc[c]cc1 + [C]1=CC1c1ccccc1 | 487

Clc1ccc(C2C=C2)cc1:

C-H: Clc1ccc([C]2C=C2)cc1 + hydrogen atom, [H] | 377
C-Cl: chlorine atom, [Cl] + [c]1ccc(C2C=C2)cc1 | 407
C-H: Clc1ccc(C2[C]=C2)cc1 + hydrogen atom, [H] | 433
C-C: Clc1cc[c]cc1 + [CH]1C=C1 | 434
C-H: Clc1c[c]c(C2C=C2)cc1 + hydrogen atom, [H] | 461
C-H: Clc1[c]cc(C2C=C2)cc1 + hydrogen atom, [H] | 477

FC(F)(F)C1=CC1c1ccccc1:

C-H: FC(F)(F)C1=C[C]1c1ccccc1 + hydrogen atom, [H] | 388
C-C: F[C](F)F + [C]1=CC1c1ccccc1 | 416
C-C: FC(F)(F)C1=C[CH]1 + phenyl radical, [c]1ccccc1 | 436
C-H: FC(F)(F)C1=[C]C1c1ccccc1 + hydrogen atom, [H] | 445
C-H: FC(F)(F)C1=CC1c1[c]cccc1 + hydrogen atom, [H] | 463
C-F: fluorine atom, [F] + F[C](F)C1=CC1c1ccccc1 | 463
C-H: FC(F)(F)C1=CC1c1c[c]ccc1 + hydrogen atom, [H] | 471
C-H: FC(F)(F)C1=CC1c1cc[c]cc1 + hydrogen atom, [H] | 472

FC(F)(F)c1ccc(C2=CC2)cc1:

C-H: FC(F)(F)c1ccc(C2=C[CH]2)cc1 + hydrogen atom, [H] | 413
C-H: FC(F)(F)c1ccc(C2=[C]C2)cc1 + hydrogen atom, [H] | 459
C-C: F[C](F)F + [c]1ccc(C2=CC2)cc1 | 462
C-H: FC(F)(F)c1[c]cc(C2=CC2)cc1 + hydrogen atom, [H] | 478
C-H: FC(F)(F)c1c[c]c(C2=CC2)cc1 + hydrogen atom, [H] | 479
C-F: fluorine atom, [F] + F[C](F)c1ccc(C2=CC2)cc1 | 490
C-C: FC(F)(F)c1cc[c]cc1 + [C]1=CC1 | 494

FC(F)(F)c1ccc(C2C=C2)cc1:

C-H: FC(F)(F)c1ccc([C]2C=C2)cc1 + hydrogen atom, [H] | 385
C-C: FC(F)(F)c1cc[c]cc1 + [CH]1C=C1 | 446
C-H: FC(F)(F)c1ccc(C2[C]=C2)cc1 + hydrogen atom, [H] | 448
C-C: F[C](F)F + [c]1ccc(C2C=C2)cc1 | 477
C-H: FC(F)(F)c1c[c]c(C2C=C2)cc1 + hydrogen atom, [H] | 486
C-F: fluorine atom, [F] + F[C](F)c1ccc(C2C=C2)cc1 | 513

FC(F)(F)c1ccc(C2C=C2C2CC2)cc1:

C-H: FC(F)(F)c1ccc([C]2C=C2C2CC2)cc1 + hydrogen atom, [H] | 377
C-H: FC(F)(F)c1ccc(C2C=C2[C]2CC2)cc1 + hydrogen atom, [H] | 410
C-C: FC(F)(F)c1cc[c]cc1 + [CH]1C=C1C1CC1 | 446
C-H: FC(F)(F)c1ccc(C2[C]=C2C2CC2)cc1 + hydrogen atom, [H] | 448
C-H: FC(F)(F)c1ccc(C2C=C2C2[CH]C2)cc1 + hydrogen atom, [H] | 457
C-C: FC(F)(F)c1ccc(C2[C]=C2)cc1 + [CH]1CC1 | 467
C-C: F[C](F)F + [c]1ccc(C2C=C2C2CC2)cc1 | 467
C-H: FC(F)(F)c1c[c]c(C2C=C2C2CC2)cc1 + hydrogen atom, [H] | 474
C-H: FC(F)(F)c1[c]cc(C2C=C2C2CC2)cc1 + hydrogen atom, [H] | 476
C-F: fluorine atom, [F] + F[C](F)c1ccc(C2C=C2C2CC2)cc1 | 500

FC(F)C1=CC1CCl:

C-Cl: [CH2]C1C=C1C(F)F + chlorine atom, [Cl] | 339
C-H: F[C](F)C1=CC1CCl + hydrogen atom, [H] | 371
C-C: FC(F)C1=C[CH]1 + [CH2]Cl | 378
C-H: FC(F)C1=CC1[CH]Cl + hydrogen atom, [H] | 399
C-H: FC(F)C1=C[C]1CCl + hydrogen atom, [H] | 415
C-C: F[CH]F + ClCC1[C]=C1 | 423
C-F: fluorine atom, [F] + F[CH]C1=CC1CCl | 426
C-H: FC(F)C1=[C]C1CCl + hydrogen atom, [H] | 462

FC(F)C1C=C1:

C-C: F[CH]F + [CH]1C=C1 | 405
C-H: F[C](F)C1C=C1 + hydrogen atom, [H] | 420
C-H: FC(F)[C]1C=C1 + hydrogen atom, [H] | 425
C-H: FC(F)C1[C]=C1 + hydrogen atom, [H] | 465
C-F: fluorine atom, [F] + F[CH]C1C=C1 | 498